# Computed vibrations of C=C(C)/C=C/C=C/C=C\CO, C10H14O (isolated molecules, harmonic)

Vibrational wavenumbers, cm⁻¹: 32, 44, 68, 78, 140, 174, 210, 227, 241, 248, 307, 336, 370, 402, 477, 504, 541, 569, 638, 706, 773, 855, 859, 896, 908, 940, 953, 995, 999, 1023, 1024, 1042, 1061, 1068, 1146, 1180, 1208, 1238, 1271, 1319, 1322, 1330, 1352, 1362, 1409, 1416, 1445, 1458, 1490, 1506, 1519, 1620, 1664, 1669, 1687, 3036, 3048, 3097, 3098, 3134, 3140, 3143, 3145, 3146, 3162, 3168, 3173, 3238, 3836
Zero-point energy: 134.2 kcal/mol
Entropy at 298.15 K (vibrations below 60 cm^-1 counted as 60): 468.7 J/(mol K)
Rotational constants (GHz): 3.426, 0.288, 0.270